Bond lengths and angles of OC[C@@H]1Cc2cc(CN[C@H]3CNCc4cncnc43)ccc2N1 (computed, isolated molecules, atoms numbered as in the SMILES, hydrogens last)

| bond | length (Å) |
| --- | --- |
| O1-C2 | 1.421 |
| C2-C3 | 1.521 |
| C3-C4 | 1.539 |
| C4-C5 | 1.507 |
| C5:C6 | 1.379 |
| C6:C7 | 1.401 |
| C7-C8 | 1.501 |
| C8-N9 | 1.465 |
| N9-C10 | 1.463 |
| C10-C11 | 1.528 |
| C11-N12 | 1.457 |
| N12-C13 | 1.455 |
| C13-C14 | 1.511 |
| C14:C15 | 1.390 |
| C15:N16 | 1.333 |
| N16:C17 | 1.334 |
| C17:N18 | 1.330 |
| N18:C19 | 1.339 |
| C7:C20 | 1.392 |
| C20:C21 | 1.396 |
| C21:C22 | 1.386 |
| C22-N23 | 1.400 |
| N23-C3 | 1.470 |
| C22:C5 | 1.398 |
| C19-C10 | 1.506 |
| C19:C14 | 1.391 |

| angle | value (degrees) |
| --- | --- |
| O1-C2-C3 | 111.8 |
| C2-C3-C4 | 111.1 |
| C2-C3-N23 | 110.9 |
| C4-C3-N23 | 103.9 |
| C3-C4-C5 | 102.1 |
| C4-C5-C6 | 131.1 |
| C4-C5-C22 | 108.3 |
| C6-C5-C22 | 120.6 |
| C5-C6-C7 | 119.6 |
| C6-C7-C8 | 120.0 |
| C6-C7-C20 | 119.1 |
| C8-C7-C20 | 120.9 |
| C7-C8-N9 | 110.4 |
| C8-N9-C10 | 113.1 |